**Reaction thermochemistry (computed, gas phase, 298.15 K, from a machine-learned potential, ±2 kJ/mol)**

{"reaction": "COC(=O)NCF + ClCl → COC(=O)NC(F)Cl + Cl", "type": "chlorination of a saturated carbon", "heat_of_reaction_kj_per_mol": -120}
{"reaction": "COC(=O)NCF + O → COC(=O)O + NCF", "type": "hydrolysis of the C(=O)-N bond", "heat_of_reaction_kj_per_mol": 18}
{"reaction": "COC(=O)NCF + O → CO + O=C(O)NCF", "type": "hydrolysis of the C(=O)-O bond", "heat_of_reaction_kj_per_mol": 19}
{"reaction": "COC(=O)NCF + ClCl → O=C(NCF)OCCl + Cl", "type": "chlorination of a saturated carbon", "heat_of_reaction_kj_per_mol": -106}